Computed isomers (gas phase, 298.15 K, ±0.9 kJ/mol)

C11H11NS:

isomer,relative enthalpy (kJ/mol)
CSc1cccc(/C=C/CC#N)c1,0.0
CSc1cccc(/C=C\CC#N)c1,3.3

C7H15N2OP:

isomer,relative enthalpy (kJ/mol)
CP(C)[C@@H]1CNC[C@H]1/C=N/O,0.0
CP(C)[C@@H]1CNC[C@H]1/C=N\O,1.7
CP(C)[C@@H]1CNC[C@@H]1/C=N/O,7.5
CP(C)[C@@H]1CNC[C@@H]1/C=N\O,9.6